Bonds broken and formed, calculated (isolated molecules, 298.15 K, bond dissociation enthalpies in kcal/mol, ±0.5 kcal/mol)

C#CC1CCCCC1C(=O)O + hydrogen ([H][H]) -> acetylene (C#C) + carboxycyclohexane (O=C(O)C1CCCCC1); broken C-C in C#CC1CCCCC1C(=O)O 124.4, H-H in hydrogen ([H][H]) 104.1; formed C-H in acetylene (C#C) 133.2, C-H in carboxycyclohexane (O=C(O)C1CCCCC1) 99.8; ΔH 228.5 - 233.0 = -4.5 kcal/mol